# Calculated enthalpies of homolysis (gas phase, 298.15 K, from a machine-learned potential, ±0.5 kcal/mol)

## O=CCNS(=O)(=O)Cc1ccccc1

| bond | radicals formed | enthalpy of homolysis (kcal/mol) |
| --- | --- | --- |
| C-S | O=CCN[S](=O)=O + [CH2]c1ccccc1 | 64.8 |
| N-S | [NH]CC=O + O=[S](=O)Cc1ccccc1 | 76.1 |
| C-C | [CH]=O + [CH2]NS(=O)(=O)Cc1ccccc1 | 80.6 |
| C-H | O=C[CH]NS(=O)(=O)Cc1ccccc1 + [H] | 80.9 |
| C-N | [CH2]C=O + [NH]S(=O)(=O)Cc1ccccc1 | 83.2 |
| C-H | O=[C]CNS(=O)(=O)Cc1ccccc1 + [H] | 91.6 |
| C-H | O=CCNS(=O)(=O)[CH]c1ccccc1 + [H] | 92.7 |
| N-H | O=CC[N]S(=O)(=O)Cc1ccccc1 + [H] | 104.8 |
| C-C | [CH2]S(=O)(=O)NCC=O + [c]1ccccc1 | 107.2 |
| C-H | O=CCNS(=O)(=O)Cc1c[c]ccc1 + [H] | 112.9 |
| C-H | O=CCNS(=O)(=O)Cc1cc[c]cc1 + [H] | 113.0 |
| C-H | O=CCNS(=O)(=O)Cc1[c]cccc1 + [H] | 113.2 |

## CCc1cccc(C(=O)O)c1C(F)(F)F

| bond | radicals formed | enthalpy of homolysis (kcal/mol) |
| --- | --- | --- |
| C-C | [CH3] + [CH2]c1cccc(C(=O)O)c1C(F)(F)F | 78.4 |
| C-H | C[CH]c1cccc(C(=O)O)c1C(F)(F)F + [H] | 88.4 |
| C-C | CCc1ccc[c]c1C(F)(F)F + O=[C]O | 98.9 |
| C-C | [CH2]C + O=C(O)c1ccc[c]c1C(F)(F)F | 100.7 |
| C-C | CCc1[c]c(C(=O)O)ccc1 + F[C](F)F | 101.7 |
| C-H | [CH2]Cc1cccc(C(=O)O)c1C(F)(F)F + [H] | 102.2 |
| C-O | CCc1cccc([C]=O)c1C(F)(F)F + [OH] | 106.7 |
| O-H | CCc1cccc(C([O])=O)c1C(F)(F)F + [H] | 109.2 |
| C-H | CCc1[c]ccc(C(=O)O)c1C(F)(F)F + [H] | 113.1 |
| C-H | CCc1c[c]cc(C(=O)O)c1C(F)(F)F + [H] | 113.2 |
| C-H | CCc1cc[c]c(C(=O)O)c1C(F)(F)F + [H] | 114.6 |
| C-F | CCc1cccc(C(=O)O)c1[C](F)F + [F] | 118.8 |

## Cc1nccc(C(C)(C)C)n1

| bond | radicals formed | enthalpy of homolysis (kcal/mol) |
| --- | --- | --- |
| C-C | C[C](C)c1ccnc(C)n1 + [CH3] | 76.4 |
| C-H | [CH2]c1nccc(C(C)(C)C)n1 + [H] | 92.6 |
| C-C | Cc1n[c]ccn1 + C[C](C)C | 95.9 |
| C-C | [CH3] + CC(C)(C)c1ccn[c]n1 | 102.0 |
| C-H | [CH2]C(C)(C)c1ccnc(C)n1 + [H] | 102.7 |
| C-H | Cc1n[c]cc(C(C)(C)C)n1 + [H] | 106.0 |
| C-H | Cc1nc[c]c(C(C)(C)C)n1 + [H] | 113.4 |

## C=CCC1C2C=CC21

| bond | radicals formed | enthalpy of homolysis (kcal/mol) |
| --- | --- | --- |
| C-C | [CH2]C=C + [CH]1C2C=CC12 | 82.0 |
| C-H | C=C[CH]C1C2C=CC12 + [H] | 83.7 |
| C-C | [CH]=C + [CH2]C1C2C=CC12 | 97.1 |
| C-H | C=CC[C]1C2C=CC12 + [H] | 104.9 |
| C-H | C=[C]CC1C2C=CC21 + [H] | 107.8 |
| C-H | C=CCC1C2[C]=CC21 + [H] | 109.8 |
| C-H | [CH]=CCC1C2C=CC21 + [H] | 111.2 |
| C-H | C=CCC1[C]2C=CC21 + [H] | 112.0 |

## CCC1CCCCC1C(N)=O

| bond | radicals formed | enthalpy of homolysis (kcal/mol) |
| --- | --- | --- |
| C-C | CCC1[CH]CCCC1 + N[C]=O | 86.6 |
| C-C | [CH2]C + NC(=O)C1[CH]CCCC1 | 88.3 |
| C-C | [CH3] + [CH2]C1CCCCC1C(N)=O | 89.2 |
| C-H | CCC1CCCC[C]1C(N)=O + [H] | 93.4 |
| C-H | C[CH]C1CCCCC1C(N)=O + [H] | 98.3 |
| C-N | CCC1CCCCC1[C]=O + [NH2] | 98.4 |
| C-H | CC[C]1CCCCC1C(N)=O + [H] | 98.5 |
| C-H | CCC1[CH]CCCC1C(N)=O + [H] | 98.8 |
| C-H | CCC1CC[CH]CC1C(N)=O + [H] | 99.0 |
| C-H | CCC1C[CH]CCC1C(N)=O + [H] | 99.2 |
| C-H | CCC1CCC[CH]C1C(N)=O + [H] | 99.9 |
| C-H | [CH2]CC1CCCCC1C(N)=O + [H] | 101.1 |
| N-H | CCC1CCCCC1C([NH])=O + [H] | 113.6 |

## O=C(F)C[N+](=O)[O-]

| bond | radicals formed | enthalpy of homolysis (kcal/mol) |
| --- | --- | --- |
| C-N | [CH2]C(=O)F + O=[N+][O-] | 48.0 |
| C-C | O=[C]F + [CH2][N+](=O)[O-] | 87.5 |
| C-H | O=C(F)[CH][N+](=O)[O-] + [H] | 98.2 |
| C-F | O=[C]C[N+](=O)[O-] + [F] | 118.2 |